Calculated bonds broken and formed (isolated molecules, 298.15 K, bond dissociation enthalpies in kJ/mol, ±2 kJ/mol)

O=C(O)C(=O)CCC(=O)C(=O)O + S (hydrogen sulfide) -> O=C(O)C(=O)S + CCC(=O)C(=O)O; broken C-C in O=C(O)C(=O)CCC(=O)C(=O)O 363, S-H in S (hydrogen sulfide) 380; formed C-S in O=C(O)C(=O)S 324, C-H in CCC(=O)C(=O)O 426; ΔH 743 - 750 = -7 kJ/mol

COC(=O)CC(N)C=O + CCl (chloromethane) -> C (methane) + NC(C=O)CC(=O)OCCl; broken H-C in COC(=O)CC(N)C=O 418, C-Cl in CCl (chloromethane) 350; formed H-C in C (methane) 438, C-Cl in NC(C=O)CC(=O)OCCl 341; ΔH 768 - 779 = -11 kJ/mol

C#CC1CCC(C)NC1 + CCl (chloromethane) -> CC1CCC(C)NC1 + C#CCl (chloroacetylene); broken C-C in C#CC1CCC(C)NC1 527, C-Cl in CCl (chloromethane) 350; formed C-C in CC1CCC(C)NC1 379, C-Cl in C#CCl (chloroacetylene) 459; ΔH 877 - 838 = 39 kJ/mol